Proton affinities (calculated, isolated molecules, 298.15 K, machine-learned potential, ±2 kJ/mol)

C#CC1CCC(N)CC1

| ion formed | atom | proton affinity (kJ/mol) |
| --- | --- | --- |
| C#CC1CCC([NH3+])CC1 | N | 932.0 |

C#CC1CCC(NC(C)=O)CC1

| ion formed | atom | proton affinity (kJ/mol) |
| --- | --- | --- |
| C#CC1CCC(NC(C)=[OH+])CC1 | O | 911.9 |

C#CCC1CCC(NC(C)=O)CC1

| ion formed | atom | proton affinity (kJ/mol) |
| --- | --- | --- |
| C#CCC1CCC(NC(C)=[OH+])CC1 | O | 914.6 |